# Geometry of CCc1ccc(C=O)o1, C7H8O2, calculated (gas phase, Å, at the energy minimum)

17
CCc1ccc(C=O)o1 C7H8O2
C -0.8292 -0.5314 -2.5496
C -0.7643 0.3294 1.7628
H 2.6046 0.5863 2.5781
C 1.5467 0.6177 2.8849
C 0.5962 0.3785 1.8123
O 1.1201 0.1465 0.5693
C 0.4107 -0.3252 -1.6931
H 1.0052 0.5051 -2.0793
C -1.1013 0.0506 0.4093
H -1.4236 0.4772 2.5994
H 1.0527 -1.2072 -1.7362
H -1.4613 0.3553 -2.5422
H -0.5483 -0.7363 -3.5800
O 1.2205 0.8362 4.0322
H -1.4194 -1.3716 -2.1867
H -2.0856 -0.0602 -0.0091
C 0.0765 -0.0509 -0.2722

Rotational constants (GHz): 6.062, 0.851, 0.753